# Bond lengths and angles of CCc1nc2ccc(-c3ccccc3)cc2[nH]1, computed (gas phase, atoms numbered as in the SMILES, hydrogens last)

{"bond": "C1-C2", "length_angstrom": 1.528}
{"bond": "C2-C3", "length_angstrom": 1.489}
{"bond": "C3:N4", "length_angstrom": 1.307}
{"bond": "N4:C5", "length_angstrom": 1.388}
{"bond": "C5:C6", "length_angstrom": 1.394}
{"bond": "C6:C7", "length_angstrom": 1.384}
{"bond": "C7:C8", "length_angstrom": 1.411}
{"bond": "C8-C9", "length_angstrom": 1.479}
{"bond": "C9:C10", "length_angstrom": 1.398}
{"bond": "C10:C11", "length_angstrom": 1.390}
{"bond": "C11:C12", "length_angstrom": 1.391}
{"bond": "C12:C13", "length_angstrom": 1.391}
{"bond": "C13:C14", "length_angstrom": 1.390}
{"bond": "C8:C15", "length_angstrom": 1.393}
{"bond": "C15:C16", "length_angstrom": 1.389}
{"bond": "C16:N17", "length_angstrom": 1.379}
{"bond": "N17:C3", "length_angstrom": 1.375}
{"bond": "C16:C5", "length_angstrom": 1.403}
{"bond": "C14:C9", "length_angstrom": 1.398}

{"angle": "C1-C2-C3", "value_degrees": 112.3}
{"angle": "C2-C3-N4", "value_degrees": 125.4}
{"angle": "C2-C3-N17", "value_degrees": 121.8}
{"angle": "N4-C3-N17", "value_degrees": 112.8}
{"angle": "C3-N4-C5", "value_degrees": 105.0}
{"angle": "N4-C5-C6", "value_degrees": 130.0}
{"angle": "N4-C5-C16", "value_degrees": 110.4}
{"angle": "C6-C5-C16", "value_degrees": 119.6}
{"angle": "C5-C6-C7", "value_degrees": 118.0}
{"angle": "C6-C7-C8", "value_degrees": 122.2}
{"angle": "C7-C8-C9", "value_degrees": 120.0}
{"angle": "C7-C8-C15", "value_degrees": 120.0}
{"angle": "C9-C8-C15", "value_degrees": 120.0}
{"angle": "C8-C9-C10", "value_degrees": 120.7}